## Proton affinities of O=C(OCS)c1cccc(F)c1, calculated (isolated molecules, 298.15 K, from a machine-learned potential, ±0.5 kcal/mol)

| ion formed | atom | proton affinity (kcal/mol) |
| --- | --- | --- |
| [OH+]=C(OCS)c1cccc(F)c1 | O | 197.8 |
| O=C(OC[SH2+])c1cccc(F)c1 | S | 186.2 |
| O=C([OH+]CS)c1cccc(F)c1 | O | 178.2 |